Heats of reaction, computed (gas phase, 298.15 K, ±1.8 to 4 kJ/mol)

reaction	type	reaction enthalpy (kJ/mol)	ΔG (kJ/mol)
C#Cc1cccc(S(=O)(=O)NCCC)c1 + chlorine, ClCl -> C#Cc1cc(Cl)cc(S(=O)(=O)NCCC)c1 + hydrogen chloride, Cl	chlorination of the aromatic ring	-118	-114
C#Cc1cccc(S(=O)(=O)NCCC)c1 + chlorine, ClCl -> C#Cc1cc(S(=O)(=O)NCCC)ccc1Cl + hydrogen chloride, Cl	chlorination of the aromatic ring	-117	-114
C#Cc1cccc(S(=O)(=O)NCCC)c1 + nitric acid, O[N+](=O)[O-] -> C#Cc1ccc([N+](=O)[O-])c(S(=O)(=O)NCCC)c1 + water, O	nitration of the aromatic ring with nitric acid	-101	-94
C#Cc1cccc(S(=O)(=O)NCCC)c1 + chlorine, ClCl -> C#Cc1cccc(S(=O)(=O)NCCCCl)c1 + hydrogen chloride, Cl	chlorination of a saturated carbon	-123	-117
C#Cc1cccc(S(=O)(=O)NCCC)c1 + nitric acid, O[N+](=O)[O-] -> C#Cc1cccc(S(=O)(=O)NCCC)c1[N+](=O)[O-] + water, O	nitration of the aromatic ring with nitric acid	-94	-86
C#Cc1cccc(S(=O)(=O)NCCC)c1 + hydrogen, [H][H] -> C=Cc1cccc(S(=O)(=O)NCCC)c1	hydrogenation of the C#C bond to C=C	-173	-136
C#Cc1cccc(S(=O)(=O)NCCC)c1 + chlorine, ClCl -> C#Cc1cccc(S(=O)(=O)NCC(C)Cl)c1 + hydrogen chloride, Cl	chlorination of a saturated carbon	-135	-129
C#Cc1cccc(S(=O)(=O)NCCC)c1 + methane, C -> C#Cc1cccc(S(=O)(=O)NCC)c1 + ethane, CC	exchange of groups with methane	12	8
CSCNC(=O)CCl + methane, C -> chloromethane, CCl + CSCNC(C)=O	exchange of groups with methane	11	3
CSCNC(=O)CCl + chlorine, ClCl -> CSC(Cl)NC(=O)CCl + hydrogen chloride, Cl	chlorination of a saturated carbon	-114	-111
CSCNC(=O)CCl + water, O -> CSCNC(=O)CO + hydrogen chloride, Cl	exchange of chlorine for hydroxyl	16	18
CSCNC(=O)CCl + chlorine, ClCl -> O=C(CCl)NCSCCl + hydrogen chloride, Cl	chlorination of a saturated carbon	-111	-106
CSCNC(=O)CCl + hydrogen peroxide, OO -> CS(=O)CNC(=O)CCl + water, O	oxidation of the sulfur atom with hydrogen peroxide	-218	-211
CSCNC(=O)CCl + methane, C -> chloroethane, CCCl + CSCNC=O	exchange of groups with methane	29	20
CSCNC(=O)CCl + water, O -> CSCN + O=C(O)CCl	hydrolysis of the C(=O)-N bond	39	33
FC(F)(F)Oc1ccc(C2CCC2)cc1 + hydrogen, [H][H] -> CCC(C)c1ccc(OC(F)(F)F)cc1	opening of the four-membered ring with hydrogen	-150	-120
FC(F)(F)Oc1ccc(C2CCC2)cc1 + chlorine, ClCl -> FC(F)(F)Oc1ccc(C2CCC2)cc1Cl + hydrogen chloride, Cl	chlorination of the aromatic ring	-115	-113
FC(F)(F)Oc1ccc(C2CCC2)cc1 + nitric acid, O[N+](=O)[O-] -> O=[N+]([O-])c1cc(C2CCC2)ccc1OC(F)(F)F + water, O	nitration of the aromatic ring with nitric acid	-100	-94
FC(F)(F)Oc1ccc(C2CCC2)cc1 + chlorine, ClCl -> FC(F)(F)Oc1ccc(C2CCC2Cl)cc1 + hydrogen chloride, Cl	chlorination of a saturated carbon	-136	-133
FC(F)(F)Oc1ccc(C2CCC2)cc1 + chlorine, ClCl -> FC(F)(F)Oc1ccc(C2CC(Cl)C2)cc1 + hydrogen chloride, Cl	chlorination of a saturated carbon	-134	-131
FC(F)(F)Oc1ccc(C2CCC2)cc1 + hydrogen, [H][H] -> CCCCc1ccc(OC(F)(F)F)cc1	opening of the four-membered ring with hydrogen	-142	-113
FC(F)(F)Oc1ccc(C2CCC2)cc1 + chlorine, ClCl -> FC(F)(F)Oc1ccc(C2CCC2)c(Cl)c1 + hydrogen chloride, Cl	chlorination of the aromatic ring	-121	-118
FC(F)(F)Oc1ccc(C2CCC2)cc1 + nitric acid, O[N+](=O)[O-] -> O=[N+]([O-])c1cc(OC(F)(F)F)ccc1C1CCC1 + water, O	nitration of the aromatic ring with nitric acid	-113	-105
[N-]=[N+]=Cc1ccc(CN)cc1 + nitric acid, O[N+](=O)[O-] -> [N-]=[N+]=Cc1ccc(CN)cc1[N+](=O)[O-] + water, O	nitration of the aromatic ring with nitric acid	-120	-113
[N-]=[N+]=Cc1ccc(CN)cc1 + chlorine, ClCl -> [N-]=[N+]=Cc1ccc(C(N)Cl)cc1 + hydrogen chloride, Cl	chlorination of a saturated carbon	-144	-139
[N-]=[N+]=Cc1ccc(CN)cc1 + chlorine, ClCl -> [N-]=[N+]=Cc1ccc(CN)cc1Cl + hydrogen chloride, Cl	chlorination of the aromatic ring	-124	-122
[N-]=[N+]=Cc1ccc(CN)cc1 + methane, C -> methylamine, CN + Cc1ccc(C=[N+]=[N-])cc1	exchange of groups with methane	17	7
[N-]=[N+]=Cc1ccc(CN)cc1 + chlorine, ClCl -> [N-]=[N+]=Cc1ccc(CN)c(Cl)c1 + hydrogen chloride, Cl	chlorination of the aromatic ring	-126	-123
[N-]=[N+]=Cc1ccc(CN)cc1 + water, O -> NCc1ccc(CO)cc1 + nitrogen, N#N	exchange of diazo nitrogen for water	-217	-216
[N-]=[N+]=Cc1ccc(CN)cc1 + methane, C -> diazomethane, C=[N+]=[N-] + Cc1ccc(CN)cc1	exchange of groups with methane	31	21
[N-]=[N+]=Cc1ccc(CN)cc1 + nitric acid, O[N+](=O)[O-] -> [N-]=[N+]=Cc1ccc(CN)c([N+](=O)[O-])c1 + water, O	nitration of the aromatic ring with nitric acid	-121	-112
NC(=O)CCCCCCO -> C=CCCCCC(N)=O + water, O	loss of water	40	-16
NC(=O)CCCCCCO + chlorine, ClCl -> NC(=O)CCCC(Cl)CCO + hydrogen chloride, Cl	chlorination of a saturated carbon	-133	-136
NC(=O)CCCCCCO + methane, C -> acetamide, CC(N)=O + CCCCCCO	exchange of groups with methane	19	-3
NC(=O)CCCCCCO -> NC(=O)CCCCCC=O + hydrogen, [H][H]	loss of hydrogen from the alcohol	66	28
NC(=O)CCCCCCO + methane, C -> CCC(N)=O + CCCCCO	exchange of groups with methane	19	-1
NC(=O)CCCCCCO + chlorine, ClCl -> NC(=O)CCC(Cl)CCCO + hydrogen chloride, Cl	chlorination of a saturated carbon	-132	-133
NC(=O)CCCCCCO + water, O -> ammonia, N + O=C(O)CCCCCCO	hydrolysis of the C(=O)-N bond	8	9
CC(=O)OC1CCCC(CN)C1 + chlorine, ClCl -> CC(=O)OC1CCCC(CN)C1Cl + hydrogen chloride, Cl	chlorination of a saturated carbon	-129	-125
CC(=O)OC1CCCC(CN)C1 + water, O -> acetic acid, CC(=O)O + NCC1CCCC(O)C1	hydrolysis of the C(=O)-O bond	18	13
CC(=O)OC1CCCC(CN)C1 + methane, C -> CC(=O)OC1CCCC(C)C1 + methylamine, CN	exchange of groups with methane	18	10
CC(=O)OC1CCCC(CN)C1 + chlorine, ClCl -> CC(=O)OC1CC(CN)CCC1Cl + hydrogen chloride, Cl	chlorination of a saturated carbon	-130	-127
N#CCCCCO + methane, C -> hydrogen cyanide, C#N + CCCCCO	exchange of groups with methane	46	43
N#CCCCCO -> N#CCCCC=O + hydrogen, [H][H]	loss of hydrogen from the alcohol	68	32
N#CCCCCO + methane, C -> acetonitrile, CC#N + 1-butanol, CCCCO	exchange of groups with methane	12	5
N#CCCCCO -> C=CCCC#N + water, O	loss of water	39	-9
N#CCCCCO + water, O -> NC(=O)CCCCO	addition of water to the C≡N bond	-81	-31
N#CCCCCO + chlorine, ClCl -> N#CCCCC(O)Cl + hydrogen chloride, Cl	chlorination of a saturated carbon	-142	-140
N#CCCCCO + chlorine, ClCl -> N#CCCC(Cl)CO + hydrogen chloride, Cl	chlorination of a saturated carbon	-131	-127
Sc1cccc(CCC2CC2)c1 + nitric acid, O[N+](=O)[O-] -> O=[N+]([O-])c1ccc(S)cc1CCC1CC1 + water, O	nitration of the aromatic ring with nitric acid	-120	-113
Sc1cccc(CCC2CC2)c1 + chlorine, ClCl -> Sc1cccc(CCC2(Cl)CC2)c1 + hydrogen chloride, Cl	chlorination of a saturated carbon	-132	-126
Sc1cccc(CCC2CC2)c1 + hydrogen, [H][H] -> CC(C)CCc1cccc(S)c1	opening of the three-membered ring with hydrogen	-156	-122
Sc1cccc(CCC2CC2)c1 + methane, C -> methylcyclopropane, CC1CC1 + CCc1cccc(S)c1	exchange of groups with methane	15	4
Sc1cccc(CCC2CC2)c1 + chlorine, ClCl -> Sc1cc(CCC2CC2)ccc1Cl + hydrogen chloride, Cl	chlorination of the aromatic ring	-123	-120
Sc1cccc(CCC2CC2)c1 + chlorine, ClCl -> Sc1cccc(CCC2CC2Cl)c1 + hydrogen chloride, Cl	chlorination of a saturated carbon	-120	-116
Sc1cccc(CCC2CC2)c1 + methane, C -> ethylcyclopropane, CCC1CC1 + Cc1cccc(S)c1	exchange of groups with methane	14	1
Sc1cccc(CCC2CC2)c1 + hydrogen, [H][H] -> CCCCCc1cccc(S)c1	opening of the three-membered ring with hydrogen	-150	-118
CC(O)C(O)[SiH3] -> CC=C(O)[SiH3] + water, O	loss of water	22	-28
CC(O)C(O)[SiH3] + chlorine, ClCl -> OC([SiH3])C(O)CCl + hydrogen chloride, Cl	chlorination of a saturated carbon	-121	-118
CC(O)C(O)[SiH3] -> CC(O)=C[SiH3] + water, O	loss of water	-9	-55
CC(O)C(O)[SiH3] -> CC(O)C(=O)[SiH3] + hydrogen, [H][H]	loss of hydrogen from the alcohol	74	36
CC(O)C(O)[SiH3] -> CC(=O)C(O)[SiH3] + hydrogen, [H][H]	loss of hydrogen from the alcohol	48	10
CC(O)C(O)[SiH3] + methane, C -> CC(O)[SiH3] + ethanol, CCO	exchange of groups with methane	35	24
CC(O)C(O)[SiH3] + methane, C -> ethane, CC + OCC(O)[SiH3]	exchange of groups with methane	28	23
CC(O)C(O)[SiH3] + chlorine, ClCl -> CC(O)(Cl)C(O)[SiH3] + hydrogen chloride, Cl	chlorination of a saturated carbon	-155	-150
FCC1COO1 + chlorine, ClCl -> FCC1OOC1Cl + hydrogen chloride, Cl	chlorination of a saturated carbon	-131	-130
FCC1COO1 + methane, C -> CC1COO1 + fluoromethane, CF	exchange of groups with methane	13	8
FCC1COO1 + chlorine, ClCl -> FCC1(Cl)COO1 + hydrogen chloride, Cl	chlorination of a saturated carbon	-136	-133
C=CCCC(Br)OC + hydrogen chloride, Cl -> COC(Br)CCCCCl	addition of hydrogen chloride to the C=C bond	-60	-16
C=CCCC(Br)OC + hydrogen bromide, Br -> COC(Br)CCCCBr	addition of hydrogen bromide to the C=C bond	-69	-24
C=CCCC(Br)OC + bromine, BrBr -> COC(Br)CCC(Br)CBr	addition of bromine to the C=C bond	-123	-72
C=CCCC(Br)OC + chlorine, ClCl -> C=CCCC(Br)OCCl + hydrogen chloride, Cl	chlorination of a saturated carbon	-129	-125
C=CCCC(Br)OC + hydrogen chloride, Cl -> COC(Br)CCC(C)Cl	addition of hydrogen chloride to the C=C bond	-74	-28
C=CCCC(Br)OC -> C=CCC=COC + hydrogen bromide, Br	loss of hydrogen bromide	78	33
C=CCCC(Br)OC + ammonia, N -> C=CCCC(N)OC + hydrogen bromide, Br	exchange of bromine for amino	17	18
C=CCCC(Br)OC + methane, C -> 1-butene, C=CCC + COC(C)Br	exchange of groups with methane	14	5